Acidities (calculated, isolated molecules, 298.15 K, ±2 kJ/mol)

CCc1ccc(C(C)C)[nH]1:

ion formed	atom	deprotonation enthalpy (kJ/mol)
CCc1ccc(C(C)C)[n-]1	N	1489

CCc1ccc(C)[nH]1:

ion formed	atom	deprotonation enthalpy (kJ/mol)
CCc1ccc(C)[n-]1	N	1499